## Conformers, calculated (gas phase, atoms numbered as in the SMILES, hydrogens last, from a machine-learned potential, ±0.1 kcal/mol)

### NS(=O)(=O)c1cc2ccccc2c2scnc12

conformer: shape | relative energy (kcal/mol)
- 1: H18-N1-S2-O3 -176°; N1-S2-C5-C6 -134°; hydrogen bond N1-H···N16 2.28 Å | 0.00
- 2: H18-N1-S2-O3 30°; N1-S2-C5-C6 -127° | 1.42
- 3: H18-N1-S2-O3 -130°; N1-S2-C5-C6 0° | 5.09

### CS(=O)(=O)C[C@@H](CO)c1ccncc1

- 1: C1-S2-C5-C6 168°; S2-C5-C6-C7 57°; C5-C6-C7-O8 44°; C6-C7-O8-H23 -87°; C5-C6-C9-C10 101°; hydrogen bond O8-H···O3 2.04 Å | 0.00
- 2: C1-S2-C5-C6 55°; S2-C5-C6-C7 54°; C5-C6-C7-O8 44°; C6-C7-O8-H23 -86°; C5-C6-C9-C10 104°; hydrogen bond O8-H···O4 2.02 Å | 1.44
- 3: C1-S2-C5-C6 83°; S2-C5-C6-C7 164°; C5-C6-C7-O8 54°; C6-C7-O8-H23 178°; C5-C6-C9-C10 115° | 2.07
- 4: C1-S2-C5-C6 174°; S2-C5-C6-C7 72°; C5-C6-C7-O8 -82°; C6-C7-O8-H23 69°; C5-C6-C9-C10 113°; hydrogen bond O8-H···O3 1.91 Å | 2.38
- 5: C1-S2-C5-C6 -172°; S2-C5-C6-C7 -45°; C5-C6-C7-O8 -54°; C6-C7-O8-H23 88°; C5-C6-C9-C10 -87°; hydrogen bond O8-H···O3 2.00 Å | 2.44

### Cc1ccc(/C=C/C=N\C(C)C)cc1

- 1: C4-C5-C6-C7 176°; C6-C7-C8-N9 179°; C8-N9-C10-C11 151° | 0.00
- 2: C4-C5-C6-C7 179°; C6-C7-C8-N9 -180°; C8-N9-C10-C11 91° | 0.02
- 3: C4-C5-C6-C7 -177°; C6-C7-C8-N9 -179°; C8-N9-C10-C11 146° | 0.06
- 4: C4-C5-C6-C7 5°; C6-C7-C8-N9 -41°; C8-N9-C10-C11 107° | 3.93
- 5: C4-C5-C6-C7 -4°; C6-C7-C8-N9 -180°; C8-N9-C10-C11 -65° | 4.07

### Cc1ccc(/C=C\C=N/C(C)C)cc1

- 1: C4-C5-C6-C7 34°; C6-C7-C8-N9 -164°; C8-N9-C10-C11 141° | 0.00
- 2: C4-C5-C6-C7 145°; C6-C7-C8-N9 169°; C8-N9-C10-C11 93° | 0.03
- 3: C4-C5-C6-C7 -36°; C6-C7-C8-N9 163°; C8-N9-C10-C11 151° | 0.24
- 4: C4-C5-C6-C7 -39°; C6-C7-C8-N9 170°; C8-N9-C10-C11 145° | 0.32
- 5: C4-C5-C6-C7 -37°; C6-C7-C8-N9 -64°; C8-N9-C10-C11 130° | 2.12